Computed tautomeric equilibria (gas phase, 298.15 K, from a machine-learned potential, ±3 kJ/mol):

tautomer A	tautomer B	ΔH (A to B) (kJ/mol)	ΔG (A to B) (kJ/mol)
CN(C)c1cccc(C(O)=CCO)c1	CN(C)c1cccc(C(=O)CCO)c1	-48.0	-48.3